# Computed enthalpies of homolysis of CC(C)(C)CC(=N)C1CO1 (gas phase, 298.15 K, ±0.5 kcal/mol)

bond	radicals formed	enthalpy of homolysis (kcal/mol)
C-H	CC(C)(C)CC(=N)C1[CH]O1 + hydrogen atom ([H])	104.2
C-H	[CH2]C(C)(C)CC(=N)C1CO1 + hydrogen atom ([H])	101.6
C-H	CC(C)(C)CC(=N)[C]1CO1 + hydrogen atom ([H])	96.8
C-C	CC(C)(C)C[C]=N + [CH]1CO1	93.8
N-H	CC(C)(C)CC(=[N])C1CO1 + hydrogen atom ([H])	93.2
C-C	[CH2]C(C)(C)C + N=[C]C1CO1	90.5
C-H	CC(C)(C)[CH]C(=N)C1CO1 + hydrogen atom ([H])	89.9
C-C	methyl radical ([CH3]) + C[C](C)CC(=N)C1CO1	86.3
C-C	tert-butyl radical (C[C](C)C) + [CH2]C(=N)C1CO1	76.9